Reaction energies, computed (isolated molecules, 298.15 K, ±0.03 eV)

{"reaction": "C#CCNC(=O)NCBr + Cl -> C#CCNC(=O)NCCl + Br", "heat_of_reaction_ev": 0.099}
{"reaction": "C#CCNC(=O)NCC(=O)OC + O -> C#CCNC(=O)NCC(=O)O + CO", "heat_of_reaction_ev": 0.225}
{"reaction": "C#CCNC(=O)NCC(C)C + ClCl -> C#CCNC(=O)NCC(C)(C)Cl + Cl", "heat_of_reaction_ev": -1.525}